Bond lengths and angles, calculated (gas phase, atoms numbered as in the SMILES, hydrogens last)

O=C(O)C/C=C\OCc1ccc([N+](=O)[O-])cc1

bond     length (Å)
O1=C2    1.204
C2-O3    1.348
C2-C4    1.506
C4-C5    1.503
C5=C6    1.332
C6-O7    1.362
O7-C8    1.417
C8-C9    1.508
C9:C10   1.394
C10:C11  1.389
C11:C12  1.386
C12-N13  1.468
N13=O14  1.223
N13-O15  1.222
C12:C16  1.386
C16:C17  1.387
C17:C9   1.394

angle        value (degrees)
O1-C2-O3     122.6
O1-C2-C4     125.5
O3-C2-C4     111.9
C2-C4-C5     109.3
C4-C5-C6     123.2
C5-C6-O7     122.0
C6-O7-C8     113.9
O7-C8-C9     112.8
C8-C9-C10    120.6
C8-C9-C17    119.7
C10-C9-C17   119.7
C9-C10-C11   120.3
C10-C11-C12  118.6
C11-C12-N13  119.0

O=C(O)C/C=C/OCc1ccco1

bond     length (Å)
O1=C2    1.202
C2-O3    1.351
C2-C4    1.507
C4-C5    1.494
C5=C6    1.334
C6-O7    1.357
O7-C8    1.424
C8-C9    1.489
C9:C10   1.357
C10:C11  1.431
C11:C12  1.355
C12:O13  1.358
O13:C9   1.364

angle        value (degrees)
O1-C2-O3     122.6
O1-C2-C4     126.2
O3-C2-C4     111.2
C2-C4-C5     112.5
C4-C5-C6     120.7
C5-C6-O7     128.3
C6-O7-C8     116.8
O7-C8-C9     113.1
C8-C9-C10    133.1
C8-C9-O13    116.7
C10-C9-O13   110.1
C9-C10-C11   106.3
C10-C11-C12  106.0
C11-C12-O13  110.6

O=C(O)CCO/C=C/C1CCC1

bond     length (Å)
O1=C2    1.202
C2-O3    1.347
C2-C4    1.506
C4-C5    1.509
C5-O6    1.416
O6-C7    1.357
C7=C8    1.336
C8-C9    1.487
C9-C10   1.550
C10-C11  1.543
C11-C12  1.543
C12-C9   1.550

angle        value (degrees)
O1-C2-O3     122.8
O1-C2-C4     125.3
O3-C2-C4     111.9
C2-C4-C5     111.5
C4-C5-O6     106.7
C5-O6-C7     116.1
O6-C7-C8     128.0
C7-C8-C9     122.0
C8-C9-C10    119.3
C8-C9-C12    119.1
C10-C9-C12   87.4
C9-C10-C11   88.4
C10-C11-C12  87.9
C11-C12-C9   88.4